Computed bond strengths (isolated molecules, 298.15 K, machine-learned potential, ±0.5 kcal/mol)

**C=CC(C)N=[N+]=[N-]**

| bond | radicals formed | bond dissociation enthalpy (kcal/mol) |
| --- | --- | --- |
| C-C | [CH]=C + C[CH]N=[N+]=[N-] | 91.7 |
| C-C | C=C[CH]N=[N+]=[N-] + [CH3] | 70.9 |
| C-N | C=C[CH]C + [N]=[N+]=[N-] | 58.4 |
| C-H | [CH]=CC(C)N=[N+]=[N-] + [H] | 111.8 |
| C-H | C=[C]C(C)N=[N+]=[N-] + [H] | 109.2 |
| C-H | C=C[C](C)N=[N+]=[N-] + [H] | 78.4 |
| C-H | [CH2]C(C=C)N=[N+]=[N-] + [H] | 103.2 |

**C=CCCCN=[N+]=[N-]**

| bond | radicals formed | bond dissociation enthalpy (kcal/mol) |
| --- | --- | --- |
| C-C | [CH]=C + [CH2]CCN=[N+]=[N-] | 101.1 |
| C-C | [CH2]C=C + [CH2]CN=[N+]=[N-] | 76.2 |
| C-C | [CH2]CC=C + [CH2]N=[N+]=[N-] | 82.1 |
| C-N | [CH2]CCC=C + [N]=[N+]=[N-] | 73.0 |
| C-H | [CH]=CCCCN=[N+]=[N-] + [H] | 111.4 |
| C-H | C=[C]CCCN=[N+]=[N-] + [H] | 107.7 |
| C-H | C=C[CH]CCN=[N+]=[N-] + [H] | 86.0 |
| C-H | C=CC[CH]CN=[N+]=[N-] + [H] | 100.1 |
| C-H | C=CCC[CH]N=[N+]=[N-] + [H] | 91.4 |

**CC#CC(C)N=[N+]=[N-]**

| bond | radicals formed | bond dissociation enthalpy (kcal/mol) |
| --- | --- | --- |
| C-C | [CH3] + [C]#CC(C)N=[N+]=[N-] | 126.5 |
| C-C | [C]#CC + C[CH]N=[N+]=[N-] | 113.3 |
| C-C | CC#C[CH]N=[N+]=[N-] + [CH3] | 72.0 |
| C-N | CC#C[CH]C + [N]=[N+]=[N-] | 60.1 |
| C-H | [CH2]C#CC(C)N=[N+]=[N-] + [H] | 91.5 |
| C-H | CC#C[C](C)N=[N+]=[N-] + [H] | 80.2 |
| C-H | [CH2]C(C#CC)N=[N+]=[N-] + [H] | 103.3 |

**CC(=O)CC(C)N=[N+]=[N-]**

| bond | radicals formed | bond dissociation enthalpy (kcal/mol) |
| --- | --- | --- |
| C-C | [CH3] + CC(C[C]=O)N=[N+]=[N-] | 85.5 |
| C-C | C[C]=O + [CH2]C(C)N=[N+]=[N-] | 84.6 |
| C-C | [CH2]C(C)=O + C[CH]N=[N+]=[N-] | 75.5 |
| C-C | CC(=O)C[CH]N=[N+]=[N-] + [CH3] | 82.8 |
| C-N | C[CH]CC(C)=O + [N]=[N+]=[N-] | 73.0 |
| C-H | [CH2]C(=O)CC(C)N=[N+]=[N-] + [H] | 96.5 |
| C-H | CC(=O)[CH]C(C)N=[N+]=[N-] + [H] | 93.6 |
| C-H | C[C](CC(C)=O)N=[N+]=[N-] + [H] | 89.9 |
| C-H | [CH2]C(CC(C)=O)N=[N+]=[N-] + [H] | 102.9 |